# Enthalpies of isomers (calculated, isolated molecules, 298.15 K)

## C13H14N2O3 (±3 kJ/mol)

isomer,ΔH relative to the lowest isomer listed (kJ/mol)
C[C@@H](Cc1ccc(C#N)cc1)OC(=O)CC(N)=O,0.0
CN(C)CC(=O)OC(=O)Cc1ccc(C#N)cc1,123.3
CO/C(Cc1ccc(C#N)cc1)=N/COC(C)=O,125.7
O=C(Cc1ccc([N+](=O)[O-])cc1)/N=C/C1CCC1,447.6

## C15H26BNO5 (±1.3 kJ/mol)

isomer,ΔH relative to the lowest isomer listed (kJ/mol)
C=C(C(C)=O)[C@@H]1CC[C@@]2([C@@](C)(O)B(O)O)[C@H](OC)CNC[C@@H]12,0.0
C=C(C(C)=O)[C@@H]1CC[C@@]2([C@@](C)(O)B(O)O)[C@@H]1CNC[C@H]2OC,16.9
C=C(C(C)=O)[C@@H]1CC[C@@]2([C@](C)(O)B(O)O)[C@@H]1CNC[C@H]2OC,28.6
C=C(C(C)=O)[C@@H]1CC[C@@]2([C@@](C)(O)B(O)O)[C@@H](OC)CNC[C@H]12,79.9

## C18H26N2O2 (±1.3 kJ/mol)

isomer,ΔH relative to the lowest isomer listed (kJ/mol)
C[C@@H]1C[C@H]2CCN[C@@]2(N(C(=O)c2ccccc2)C(C)(C)C)O1,0.0
C[C@@H]1C[C@@H]2CCN[C@]2(N(C(=O)c2ccccc2)C(C)(C)C)O1,0.5
C[C@@H]1C[C@H]2CCN[C@]2(N(C(=O)c2ccccc2)C(C)(C)C)O1,95.2
C[C@@H]1C[C@@H]2CCN[C@@]2(N(C(=O)c2ccccc2)C(C)(C)C)O1,109.7

## C9H10N2S2 (±2 kJ/mol)

isomer,ΔH relative to the lowest isomer listed (kJ/mol)
CSc1ccc2nc(SC)[nH]c2c1,0.0
N#Cc1ccc(CSSCN)cc1,30.9
CCc1cc(SC)c2nsnc2c1,32.8
CCc1csc2c(SC)cnnc12,110.4